## Hydrolysis of the C(=O)-O bond with O by substituent (computed, gas phase, 298.15 K, ±0.04 eV)

substituent: molecule, product, reaction enthalpy (eV)
- carboxy: C=CC(OC(=O)CF)C(=O)O, C=CC(O)C(=O)O + O=C(O)CF, 0.023
- 4-pyridyl: C=CC(OC(=O)CF)c1ccncc1, C=CC(O)c1ccncc1 + O=C(O)CF, 0.124
- cyclopropyl: C=CC(OC(=O)CF)C1CC1, C=CC(O)C1CC1 + O=C(O)CF, 0.172
- H: C=CCOC(=O)CF, C=CCO + O=C(O)CF, 0.175
- 4-methoxyphenyl: C=CC(OC(=O)CF)c1ccc(OC)cc1, C=CC(O)c1ccc(OC)cc1 + O=C(O)CF, 0.187